Calculated electron affinities of radicals (isolated molecules, 298.15 K, ±2 kJ/mol)

{"radical": "[CH2]C(=O)C(O)S(C)(=O)=O", "anion": "[CH2-]C(=O)C(O)S(C)(=O)=O", "electron_affinity_kj_per_mol": 281.9}
{"radical": "CC(=O)[C](O)S(C)(=O)=O", "anion": "CC(=O)[C-](O)S(C)(=O)=O", "electron_affinity_kj_per_mol": 244.2}
{"radical": "[CH2]S(=O)(=O)C(O)C(C)=O", "anion": "[CH2-]S(=O)(=O)C(O)C(C)=O", "electron_affinity_kj_per_mol": 265.6}
{"radical": "COC(=O)C1=CC(Cl)=N[N]1", "anion": "COC(=O)c1cc(Cl)n[n-]1", "electron_affinity_kj_per_mol": 358.7}
{"radical": "O=S(=O)([CH]F)NCc1ccccc1", "anion": "O=S(=O)([CH-]F)NCc1ccccc1", "electron_affinity_kj_per_mol": 206.3}
{"radical": "O=S(=O)(CF)[N]Cc1ccccc1", "anion": "O=S(=O)(CF)[N-]Cc1ccccc1", "electron_affinity_kj_per_mol": 332.4}
{"radical": "[C]#CC1CCCC1=O", "anion": "[C-]#CC1CCCC1=O", "electron_affinity_kj_per_mol": 313.0}
{"radical": "C#C[C]1CCCC1=O", "anion": "C#C[C-]1CCCC1=O", "electron_affinity_kj_per_mol": 191.1}
{"radical": "C#CC1CC[CH]C1=O", "anion": "C#CC1CC[CH-]C1=O", "electron_affinity_kj_per_mol": 184.3}
{"radical": "[CH2]C(=O)OC(=O)CB(O)O", "anion": "[CH2-]C(=O)OC(=O)CB(O)O", "electron_affinity_kj_per_mol": 289.9}
{"radical": "CC(=O)OC(=O)[CH]B(O)O", "anion": "CC(=O)OC(=O)[CH-]B(O)O", "electron_affinity_kj_per_mol": 301.9}
{"radical": "CC(=O)OC(=O)CB([O])O", "anion": "CC(=O)OC(=O)CB([O-])O", "electron_affinity_kj_per_mol": 374.5}
{"radical": "FC(F)C1(Cl)NCCC1C[N]c1ccc2cnnnc2c1", "anion": "FC(F)C1(Cl)NCCC1C[N-]c1ccc2cnnnc2c1", "electron_affinity_kj_per_mol": 292.1}